**Enthalpies of isomers, calculated (gas phase, 298.15 K)**

C9H10F3NO2 (±1 kJ/mol)

isomer	relative enthalpy (kJ/mol)
O[C@H](CC(F)(F)F)[C@@H](O)c1ccncc1	0
O[C@@H](CC(F)(F)F)[C@@H](O)c1ccncc1	3

C9H15BrO (±0.9 kJ/mol)

isomer	relative enthalpy (kJ/mol)
C=C[C@@H](Br)O/C=C/C(C)(C)C	0
C=C[C@@H](Br)O/C=C\C(C)(C)C	3

C9H7N3O3 (±3 kJ/mol)

isomer	relative enthalpy (kJ/mol)
N#Cc1ccc(N(C(N)=O)C(=O)O)cc1	0
N#Cc1cccc(C(=O)NC[N+](=O)[O-])c1	365
N#CCC(=O)Nc1cccc([N+](=O)[O-])c1	369
N#Cc1cccc(NC(=O)C[N+](=O)[O-])c1	374
N#CCNC(=O)c1cccc([N+](=O)[O-])c1	387
N#C[C@@H](NC(=O)c1ccccc1)[N+](=O)[O-]	405

C9H13N3O (±1 kJ/mol)

isomer	relative enthalpy (kJ/mol)
Cn1ccc(C[C@@H]2C[C@H]2/C=N\O)n1	0
Cn1ccc(C[C@@H]2C[C@H]2/C=N/O)n1	4
Cn1ccc(C[C@@H]2C[C@@H]2/C=N/O)n1	5
Cn1ccc(C[C@@H]2C[C@@H]2/C=N\O)n1	5

C6H8BrNO (±0.8 kJ/mol)

isomer	relative enthalpy (kJ/mol)
C=C/C=C(\CN)C(=O)Br	0
C=C/C=C(/CN)C(=O)Br	8

C6H12O3 (±1.7 kJ/mol)

isomer	relative enthalpy (kJ/mol)
CC(=O)C[C@@H](O)[C@H](C)O	0
CC(=O)CC[C@@H](O)CO	17
CCC(=O)C[C@@H](O)OC	32
CC[C@@H](O)[C@@H](O)CC=O	33
COC[C@@H](O)CC(C)=O	63
COCC(=O)C[C@@H](C)O	72
C=CC[C@@H](O)[C@H](O)CO	89
COC(C)(OC)C(C)=O	90
C=C[C@@H](O)[C@@H](O)COC	136
C=CC(CO)(OC)OC	165
COC(C)(OC)[C@@H]1CO1	203
COC(C[C@@H]1CO1)OC	211

C14H14O3S (±3 kJ/mol)

isomer	relative enthalpy (kJ/mol)
CS(=O)(=O)Oc1cccc(Cc2ccccc2)c1	0
COc1ccc(-c2cccc(S(C)(=O)=O)c2)cc1	43
C#C[C@@H]1CSc2ccc(C(=O)OCCO)cc2C1	118
COc1ccc(CC(=S)OCc2ccco2)cc1	139

C11H13N3O (±3 kJ/mol)

isomer	relative enthalpy (kJ/mol)
CC(=O)Nc1ncccc1[C@@H](C)CC#N	0
OCc1ccc(NCc2cnc[nH]2)cc1	77
CC(=O)c1cc(C(C)C)cc2n[nH]nc12	97
O=C(Nc1ccccc1)[C@@]12CCN[C@@H]1N2	99
OCCc1ccccc1Nc1ccn[nH]1	109
NNc1ccc2nc(CCO)ccc2c1	111
CN(N)c1cc(NO)c2ccccc2c1	277
C(=C\N1C[C@@]23CC[C@@H]2C[C@@H]13)/c1cnno1	507